Relaxed molecules, computed positions (Å). Atoms in the order of the SMILES, hydrogens last

# C(=C/C=C\c1ccncc1)/C=C\c1ccccc1

33
C(=C/C=C\c1ccncc1)/C=C\c1ccccc1
C 0.554 -0.198 -0.039
C -0.629 0.059 -0.645
C -1.065 -0.524 -1.896
C -2.159 -0.172 -2.602
C -3.076 0.937 -2.317
C -4.443 0.791 -2.562
C -5.301 1.849 -2.297
N -4.900 3.036 -1.832
C -3.590 3.180 -1.623
C -2.651 2.181 -1.846
C 1.638 -0.972 -0.610
C 2.741 -1.386 0.045
C 3.024 -1.261 1.481
C 4.336 -1.007 1.897
C 4.649 -0.893 3.244
C 3.656 -1.053 4.205
C 2.353 -1.333 3.807
C 2.039 -1.437 2.457
H 0.730 0.247 0.931
H -1.325 0.714 -0.136
H -0.494 -1.364 -2.272
H -2.417 -0.776 -3.465
H -4.834 -0.141 -2.944
H -6.365 1.743 -2.472
H -3.271 4.150 -1.265
H -1.602 2.382 -1.684
H 1.591 -1.180 -1.672
H 3.523 -1.855 -0.542
H 5.111 -0.887 1.150
H 5.666 -0.686 3.544
H 3.899 -0.973 5.255
H 1.581 -1.480 4.550
H 1.031 -1.687 2.157

# CCC[C@](N)(O)P(C)C

25
CCC[C@](N)(O)P(C)C
C 2.469 1.795 -1.356
C 1.329 0.791 -1.258
C 0.349 1.158 -0.154
C -0.864 0.241 -0.025
N -1.757 0.246 -1.173
O -1.592 0.764 1.074
P -0.346 -1.561 0.211
C -1.906 -2.219 0.917
C 0.622 -1.385 1.760
H 3.163 1.529 -2.152
H 2.091 2.797 -1.558
H 3.032 1.835 -0.422
H 0.803 0.743 -2.215
H 1.734 -0.208 -1.084
H -0.042 2.166 -0.325
H 0.866 1.188 0.808
H -1.919 1.200 -1.479
H -1.358 -0.268 -1.949
H -2.477 0.396 1.002
H -2.696 -2.157 0.170
H -1.758 -3.269 1.168
H -2.207 -1.685 1.819
H 1.617 -0.999 1.548
H 0.734 -2.372 2.208
H 0.116 -0.725 2.465

# O=C(/C=C\[SiH3])OCCl

15
O=C(/C=C\[SiH3])OCCl
O -0.921 -0.401 0.231
C 0.249 -0.564 -0.009
C 1.232 0.517 -0.185
C 0.844 1.794 -0.075
Si -0.901 2.387 0.297
O 0.823 -1.787 -0.139
C -0.055 -2.878 -0.027
Cl -0.843 -3.226 -1.580
H 2.250 0.223 -0.402
H 1.613 2.546 -0.218
H -1.351 1.941 1.625
H -1.847 1.997 -0.759
H -0.810 3.864 0.315
H -0.837 -2.676 0.694
H 0.550 -3.737 0.234